# Reaction thermochemistry (calculated, isolated molecules, 298.15 K, ±0.03 eV)

reaction                                                                                                           type                                             heat of reaction (eV)  ΔG (eV)  log10 K
Fc1cc2cccc(F)c2[nH]1 + chlorine, ClCl → Fc1cc2cc(Cl)cc(F)c2[nH]1 + hydrogen chloride, Cl                           chlorination of the aromatic ring                -1.235                 -1.215   20.5
Fc1cc2cccc(S)c2[nH]1 + nitric acid, O[N+](=O)[O-] → O=[N+]([O-])c1cc(S)c2[nH]c(F)cc2c1 + water, O                  nitration of the aromatic ring with nitric acid  -1.341                 -1.282   21.7
Fc1cc2ccccc2[nH]1 + nitric acid, O[N+](=O)[O-] → O=[N+]([O-])c1ccc2cc(F)[nH]c2c1 + water, O                        nitration of the aromatic ring with nitric acid  -1.381                 -1.319   22.3
Fc1cccc2cc(-c3ccccc3)[nH]c12 + nitric acid, O[N+](=O)[O-] → O=[N+]([O-])c1ccc(-c2cc3cccc(F)c3[nH]2)cc1 + water, O  nitration of the aromatic ring with nitric acid  -1.312                 -1.243   21.0
Fc1cccc2cc(Br)[nH]c12 + chlorine, ClCl → Fc1ccc(Cl)c2cc(Br)[nH]c12 + hydrogen chloride, Cl                         chlorination of the aromatic ring                -1.264                 -1.243   21.0
Fc1cccc2cc(C3CC3)[nH]c12 + chlorine, ClCl → Fc1cc(Cl)cc2cc(C3CC3)[nH]c12 + hydrogen chloride, Cl                   chlorination of the aromatic ring                -1.235                 -1.210   20.5